# Acidities, calculated (gas phase, 298.15 K, from a machine-learned potential, ±2 kJ/mol)

## CC(=O)NCC(=O)CCO

| ion formed | atom | deprotonation enthalpy (kJ/mol) |
| --- | --- | --- |
| CC(=O)N[CH-]C(=O)CCO | C | 1434 |
| CC(=O)NCC(=O)[CH-]CO | C | 1452 |
| CC(=O)[N-]CC(=O)CCO | N | 1454 |
| [CH2-]C(=O)NCC(=O)CCO | C | 1517 |

## C1CC(C2=NNCC2)C1

| ion formed | atom | deprotonation enthalpy (kJ/mol) |
| --- | --- | --- |
| C1CC(C2=N[N-]CC2)C1 | N | 1565 |